Calculated geometry (isolated molecules, Å, at the energy minimum)

16
C6H5F3N2
C -2.0663 2.4044 0.2486
C 1.8593 -2.2787 -0.2525
C 0.8039 -1.2266 -0.1758
H -2.3360 3.4249 0.4703
F 1.9761 -2.7875 -1.4807
H -2.8645 1.7493 -0.0737
H -0.0402 2.6828 0.6986
N -1.1117 -0.3838 -0.3068
C 0.9496 0.1171 0.2018
F 1.6140 -3.2981 0.5737
C -0.3258 0.6428 0.1060
F 3.0482 -1.7649 0.0852
H -2.0995 -0.3681 -0.4814
C -0.8027 1.9884 0.3726
H 1.8457 0.6299 0.4990
N -0.4499 -1.5318 -0.4850

Structure: C=Cc1cc(C(F)(F)F)n[nH]1

27
C10H8F4N2O2S
C -0.6156 0.0492 -0.6387
F -3.5763 0.3638 -2.6193
C -0.0691 -1.2388 -1.1511
C -1.6317 2.4581 0.1776
O 1.7379 0.7575 2.0338
H 1.0021 -2.2111 -2.6860
C 0.5941 -1.2830 -2.3106
H 0.0522 -3.1936 -0.6721
C -1.8784 0.5281 -1.0002
C -0.3752 2.0749 0.6283
C 1.5229 0.4345 0.6458
C -2.7919 -0.3387 -1.8029
H 0.7492 -0.3850 -2.8869
F 0.1482 -0.6034 2.8102
C 1.4250 -0.2229 2.9015
H 1.6673 -0.6315 0.4939
F 2.1686 -1.3171 2.7181
F 1.6419 0.2303 4.1209
H -2.0576 3.4069 0.4743
O -2.8690 -1.5208 -1.7422
N -0.1904 -2.3065 -0.2569
H 3.7838 0.6694 0.0611
N -2.3793 1.7061 -0.6272
S 2.7112 1.3635 -0.3387
C 0.1437 0.8566 0.2110
H 0.1921 2.7130 1.2906
H -1.1054 -2.3593 0.1658

Structure: C=C(N)c1c([C@@H](S)OC(F)(F)F)ccnc1C(=O)F

37
C14H18F3NO
C -0.4084 0.5581 -0.9061
H -0.5698 -1.8483 -2.1030
H 2.0820 1.5370 2.3996
C 0.3775 -0.2442 1.4015
C -1.5334 -0.4736 -0.7882
F -0.0458 2.6874 -1.9555
H 0.9458 2.9669 0.6089
C -0.9782 1.7793 -1.6618
F -1.5382 1.4094 -2.8127
H -0.5468 -0.8062 1.5300
C -1.4321 -1.6791 -1.4763
C -3.5420 -2.4134 -0.5669
H 3.1503 -1.2183 -0.1981
C 1.4563 -1.2145 0.9202
N 2.5153 -0.5279 0.1812
F -1.9207 2.4154 -0.9447
H 1.8487 -1.7694 1.7812
H -2.3348 -3.5745 -1.9070
C 0.1109 0.9723 0.4978
C -3.6546 -1.2070 0.1167
H 4.1012 0.7713 0.3161
C 2.4562 1.6598 1.3841
H 1.4205 -0.0428 -1.1807
H -4.3169 -3.1618 -0.4809
H 1.0124 -1.9375 0.2351
H 1.7189 1.9725 -0.5897
H -2.7679 0.6867 0.5447
C 1.3134 1.9586 0.4197
C 3.2877 0.4398 0.9617
H -0.7154 1.5009 0.9758
O 0.6171 0.0750 -1.7339
H 0.6357 0.1319 2.3901
H -4.5190 -1.0133 0.7361
C -2.6594 -0.2441 0.0070
C -2.4287 -2.6443 -1.3641
H 3.7401 -0.0251 1.8466
H 3.1220 2.5230 1.4157

Structure: O[C@@](c1ccccc1)([C@@H]1CCCNCC1)C(F)(F)F